Computed electron affinities of radicals (isolated molecules, 298.15 K, ±0.5 kcal/mol):

radical: anion | electron affinity (kcal/mol)
CN(C)C1CCC[C](C(=O)OO)C1: CN(C)C1CCC[C-](C(=O)OO)C1 | 46.2
CN(C)C1CCCC(C(=O)O[O])C1: CN(C)C1CCCC(C(=O)O[O-])C1 | 51.6
CN(C)C1CCC[C](C(N)=O)C1: CN(C)C1CCC[C-](C(N)=O)C1 | 32.6
CN(C)C1CCCC(C([NH])=O)C1: CN(C)C1CCCC(C([NH-])=O)C1 | 67.1
CN(C)C1CCCC(C[NH])C1: CN(C)C1CCCC(C[NH-])C1 | 19.1
CN(C)C1CCCC([NH])C1: CN(C)C1CCCC([NH-])C1 | 22.2
CN(C)C1CCCC([O])C1: CN(C)C1CCCC([O-])C1 | 47.5
CN(C)C1CCCC(OP([O])(=O)O)C1: CN(C)C1CCCC(OP(=O)([O-])O)C1 | 96.4
CN(C)C1CCCC([S])C1: CN(C)C1CCCC([S-])C1 | 47.3